# Reaction energies, computed (isolated molecules, 298.15 K, ±0.03 eV)

reaction: heat of reaction (eV), Gibbs energy of reaction (eV)
- CC(C)Nc1cnns1 + C ⇌ CC + CCNc1cnns1: 0.252, 0.200
- CC(C)Nc1ncon1 + ClCl ⇌ CC(C)Nc1noc(Cl)n1 + Cl: -1.121, -1.099
- CC(C)OC1(F)CO1 + ClCl ⇌ CC(CCl)OC1(F)CO1 + Cl: -1.191, -1.163
- CC(C)ONC1CCC1 + [H][H] ⇌ CCCCNOC(C)C: -1.405, -1.104